A distorted molecule, computed positions (Å) and forces (eV/Å, ±0.009). Atoms in the order of the SMILES, hydrogens last

CSC[C@H](N)[SiH3]

Energy above the relaxed shape: 0.149 eV

17
positions, forces
C -0.185 -2.149 1.642 -0.833 0.023 -1.649
S 1.042 -0.880 1.737 0.296 0.519 0.129
C 0.165 0.457 0.877 1.404 0.501 0.094
C 0.066 0.254 -0.607 -0.996 -0.774 -1.457
N 1.321 0.040 -1.341 -0.997 -0.003 0.099
Si -0.878 1.674 -1.452 0.597 0.189 -0.091
H 0.152 -2.989 2.184 0.419 -0.868 0.669
H -0.394 -2.483 0.603 0.347 0.209 0.498
H -1.131 -1.824 2.033 -0.354 0.225 0.431
H 0.773 1.376 1.066 -0.430 -0.633 0.052
H -0.808 0.599 1.299 -0.611 0.053 0.477
H -0.574 -0.647 -0.841 0.486 0.675 0.426
H 1.860 0.879 -1.297 0.602 0.423 0.036
H 1.825 -0.696 -0.879 0.417 -0.207 0.151
H -1.201 1.296 -2.850 -0.085 0.068 0.229
H -2.083 2.038 -0.670 0.016 -0.086 -0.107
H 0.035 2.871 -1.480 -0.276 -0.314 0.012